Calculated reaction enthalpies from bond strengths (gas phase, 298.15 K, bond dissociation enthalpies in kcal/mol, machine-learned potential, ±0.6 kcal/mol):

CC(=O)c1cncc(C(C)C)c1 + S → CS + CC(C)c1cncc(C=O)c1; broken C-C in CC(=O)c1cncc(C(C)C)c1 85.6, S-H in S 90.9; formed C-S in CS 74.4, C-H in CC(C)c1cncc(C=O)c1 91.2; ΔH 176.5 - 165.6 = 10.9 kcal/mol

CC(=O)c1cncc(C)c1 + Br → Cc1cncc(Br)c1 + CC=O; broken C-C in CC(=O)c1cncc(C)c1 97.8, Br-H in Br 87.2; formed C-Br in Cc1cncc(Br)c1 81.7, C-H in CC=O 89.1; ΔH 185.0 - 170.8 = 14.2 kcal/mol

CC(=O)c1cncc(Cc2ccccc2)c1 + ClCl → CC(=O)c1cncc(CCl)c1 + Clc1ccccc1; broken C-C in CC(=O)c1cncc(Cc2ccccc2)c1 91.1, Cl-Cl in ClCl 57.8; formed C-Cl in CC(=O)c1cncc(CCl)c1 71.3, C-Cl in Clc1ccccc1 96.9; ΔH 148.9 - 168.2 = -19.3 kcal/mol

CC(C)(C)c1cncc(Br)c1 + ClCl → CC(C)(C)c1cc(Br)cnc1Cl + Cl; broken C-H in CC(C)(C)c1cncc(Br)c1 106.2, Cl-Cl in ClCl 57.8; formed C-Cl in CC(C)(C)c1cc(Br)cnc1Cl 88.1, H-Cl in Cl 103.0; ΔH 164.0 - 191.1 = -27.1 kcal/mol